**Isomers, calculated (gas phase, 298.15 K)**

C16H21F2N3O2 (±0.3 kcal/mol):

isomer: relative enthalpy (kcal/mol)
- CC(=O)[C@@]1(C(F)F)[C@@H](NO)CC[C@]2(C#N)CCCCC[C@]21C#N: 0.0
- CC(=O)[C@@]1(C(F)F)[C@@H](NO)CC[C@@]2(C#N)CCCCC[C@@]21C#N: 1.5
- CC(=O)[C@@]1(C(F)F)[C@H](NO)CC[C@@]2(C#N)CCCCC[C@@]21C#N: 2.5
- CC(=O)[C@@]1(C(F)F)[C@@H](NO)CC[C@@]2(C#N)CCCCC[C@]21C#N: 3.2

C8H16NO3P (±0.2 kcal/mol):

- C[C@H]1[C@H](P(C)C)OCC[C@@H]1[N+](=O)[O-]: 0.0
- C[C@@H]1[C@H]([N+](=O)[O-])CCO[C@H]1P(C)C: 1.8
- C[C@@H]1[C@H](P(C)C)OCC[C@@H]1[N+](=O)[O-]: 1.9
- C[C@@H]1[C@@H]([N+](=O)[O-])CCO[C@@H]1P(C)C: 2.4

C7H7NO2S (±0.5 kcal/mol):

- C=C[C@@H](S/C=C\C#N)C(=O)O: 0.0
- O=C/C=C/ONc1cccs1: 44.4

C14H18N5OP (±0.3 kcal/mol):

- C=Cc1cnccc1NCn1ncc(P(C)C)c1/C=N/O: 0.0
- C=Cc1cnccc1NCn1ncc(P(C)C)c1/C=N\O: 3.5

C6H10O3S (±0.5 kcal/mol):

- CSC(=O)CCC(=O)CO: 0.0
- COCC(=O)CCC(=O)S: 13.6

C11H8F2N4O2S (±0.9 kcal/mol):

- O=S(=O)(c1cnc2c(n1)CC2)c1ccnnc1C(F)F: 0.0
- O=S(=O)(CC(F)F)c1cnnn1C#Cc1cccnc1: 13.7

C7H9ClN4Si (±0.6 kcal/mol):

- C[Si](C)(C)c1nnnc(Cl)c1C#N: 0.0
- C[Si](C)(C)c1nnnc(C#N)c1Cl: 3.0

C14H16O3 (±0.3 kcal/mol):

- CC(=O)C[C@@H]1C(=O)OC[C@@H]1c1ccc(C)cc1: 0.0
- CC(=O)C[C@@H]1C(=O)OC[C@H]1c1ccc(C)cc1: 1.6